Computed bonds broken and formed (gas phase, 298.15 K, bond dissociation enthalpies in kJ/mol, ±2 kJ/mol)

SCOCCc1ccccc1 + OO → OCOCS + OCc1ccccc1
Broken: C-C in SCOCCc1ccccc1 317, O-O in OO 210
Formed: C-O in OCOCS 413, C-O in OCc1ccccc1 340
ΔH = 527 - 753 = -226 kJ/mol